Distorted molecules, calculated positions (bohr) and forces (hartree/bohr, ±0.00018). Atoms in the order of the SMILES, hydrogens last

C=C[C@@H](CC(=O)O)C[C@H](C=C)CCl

Energy above the relaxed shape: 0.1805 hartree

28
positions, forces
C 3.197 4.314 0.225 -0.1046 -0.0490 -0.0226
C 2.402 2.143 -0.872 0.0755 -0.0280 -0.0341
C -0.191 0.995 -1.463 0.0776 -0.0200 0.0874
C -0.830 1.059 -4.079 0.0176 -0.0061 -0.0522
C -1.051 3.861 -4.902 0.1052 -0.3047 -0.2445
O -1.880 5.247 -3.754 -0.1417 0.2942 0.2175
O -0.750 3.973 -7.617 0.0200 -0.0858 0.0559
C -0.047 -1.910 -0.200 -0.0997 0.0591 -0.1181
C 0.468 -2.229 2.315 0.0393 0.0277 0.1429
C 0.477 -4.977 3.280 0.0615 0.0526 -0.1081
C -1.016 -5.928 4.901 0.0284 -0.1136 0.0133
C -1.285 -0.520 4.034 0.0284 0.0396 -0.0003
Cl -4.778 -0.864 3.585 0.0334 0.0059 -0.0015
H 4.944 5.063 0.363 0.0525 0.0172 0.0056
H 1.451 5.241 0.625 0.0014 0.0315 0.0188
H 4.066 0.964 -1.685 -0.0279 0.0107 0.0116
H -1.345 2.290 -0.538 -0.0376 0.0095 0.0262
H -2.561 -0.061 -4.263 -0.0031 0.0117 -0.0134
H 0.625 0.237 -5.282 -0.0015 -0.0071 0.0001
H -0.916 5.579 -8.086 -0.0116 0.0908 -0.0262
H 1.150 -2.830 -1.453 0.0232 -0.0240 -0.0218
H -2.100 -2.485 -0.636 0.0287 -0.0047 0.0058
H 2.563 -1.286 2.711 -0.0469 -0.0246 -0.0036
H 1.767 -5.964 1.885 -0.0142 -0.0057 0.0303
H -0.711 -8.035 5.270 -0.0141 0.0328 -0.0007
H -2.253 -4.936 5.899 -0.0524 0.0381 0.0428
H -0.512 1.599 3.653 -0.0339 -0.0466 0.0076
H -0.978 -0.842 6.093 -0.0033 -0.0017 -0.0187

COC[C@H]1C(=O)N[C@H]1c1ccccc1

Energy above the relaxed shape: 0.3060 hartree

27
positions, forces
C -1.202 -5.204 1.428 0.2026 -0.0584 0.0145
O 0.878 -3.531 2.180 -0.0241 0.0192 0.0751
C 2.661 -2.551 0.463 -0.0963 0.0365 -0.0122
C 3.931 -0.140 1.359 -0.1051 0.0291 -0.1454
C 5.540 1.398 -0.807 -0.0477 -0.1002 0.0453
O 7.223 0.469 -2.045 0.0030 0.0401 -0.0045
N 3.695 3.124 -0.720 0.0659 0.0567 -0.0499
C 1.925 2.292 1.206 0.0820 -0.1418 -0.1780
C -0.441 1.874 -0.039 -0.0161 0.0168 0.2335
C -2.420 1.996 1.862 -0.0632 -0.0453 -0.0768
C -4.875 1.644 0.741 -0.0475 0.0111 0.0915
C -5.608 1.756 -1.965 -0.0302 -0.0121 0.0838
C -3.613 2.061 -3.399 0.0829 0.0016 0.0569
C -0.997 2.177 -2.257 -0.0437 0.0092 -0.2489
H 0.393 -7.071 1.034 -0.0556 0.0348 -0.0178
H -1.973 -4.474 -0.084 -0.0608 0.0252 -0.0730
H -1.777 -6.087 3.009 -0.0490 -0.0060 0.0533
H 3.946 -3.857 0.199 0.0716 -0.0694 -0.0226
H 1.255 -2.523 -1.134 0.0378 0.0224 -0.0131
H 4.828 -0.322 2.871 0.0728 -0.0174 0.1386
H 4.105 4.749 -1.662 -0.0238 0.0084 0.0047
H 2.138 3.318 2.561 -0.0005 0.1177 0.1661
H -2.056 1.553 3.800 -0.0020 0.0064 0.0079
H -6.615 1.480 2.618 0.0493 0.0037 -0.0687
H -7.631 1.499 -2.574 0.0288 0.0053 0.0076
H -3.786 2.107 -5.255 -0.0013 0.0055 -0.0857
H 0.636 2.299 -3.678 -0.0299 0.0008 0.0180

CC#CCC(=O)NC

Energy above the relaxed shape: 0.0815 hartree

17
positions, forces
C 0.630 -3.187 5.349 -0.1167 0.0486 0.0641
C -0.107 -2.816 2.830 -0.0352 0.0229 -0.2202
C -0.554 -2.564 0.333 0.0456 -0.0325 0.2440
C -1.132 -2.270 -2.190 -0.0643 0.1129 0.0296
C -0.649 0.434 -3.126 0.0004 0.0481 -0.0577
O -1.083 1.054 -5.400 0.0078 -0.0257 0.0490
N 0.189 2.259 -1.497 0.0028 -0.0376 0.0366
C 0.814 4.847 -2.338 0.0168 -0.0336 0.0079
H 0.501 -1.252 6.437 0.0085 -0.0374 -0.0183
H 2.265 -4.041 5.603 0.0790 -0.0370 0.0111
H -0.970 -4.410 6.321 0.0333 0.0215 -0.0155
H -3.101 -2.513 -2.524 -0.0201 -0.0045 -0.0027
H -0.269 -3.449 -3.228 0.0689 -0.0858 -0.0832
H 0.585 1.591 0.380 -0.0070 0.0202 -0.0430
H -0.589 5.400 -3.680 -0.0029 0.0042 -0.0112
H 2.780 4.836 -3.134 -0.0209 0.0063 0.0046
H 0.674 5.994 -0.673 0.0039 0.0094 0.0047